# Calculated acidities of CC(=O)NC1CCC(=O)C(c2ccccc2)C1 (isolated molecules, 298.15 K, machine-learned potential, ±3 kJ/mol)

ion formed	atom	deprotonation enthalpy (kJ/mol)
CC(=O)NC1CCC(=O)[C-](c2ccccc2)C1	C	1449
CC(=O)[N-]C1CCC(=O)C(c2ccccc2)C1	N	1458
CC(=O)NC1C[CH-]C(=O)C(c2ccccc2)C1	C	1498
[CH2-]C(=O)NC1CCC(=O)C(c2ccccc2)C1	C	1536